**Bonds broken and formed (computed, isolated molecules, 298.15 K, bond dissociation enthalpies in kJ/mol, ±2 kJ/mol)**

COCOC(=O)CC(=O)O + methane (C) -> dimethyl ether (COC) + COC(=O)CC(=O)O: ΔH 43.4 kJ/mol
  broken: O-C in COCOC(=O)CC(=O)O 375.6, C-H in methane (C) 438.0
  formed: O-C in dimethyl ether (COC) 349.5, C-H in COC(=O)CC(=O)O 420.7

N#Cc1cccc(C(=O)CC2CC2)c1 + hydrogen ([H][H]) -> CC(=O)c1cccc(C#N)c1 + cyclopropane (C1CC1): ΔH -35.4 kJ/mol
  broken: C-C in N#Cc1cccc(C(=O)CC2CC2)c1 388.3, H-H in hydrogen ([H][H]) 435.4
  formed: C-H in CC(=O)c1cccc(C#N)c1 404.4, C-H in cyclopropane (C1CC1) 454.7

CC1CCC=C1CO + hydrogen fluoride (F) -> CC1CCC=C1F + methanol (CO): ΔH 59.0 kJ/mol
  broken: C-C in CC1CCC=C1CO 426.0, F-H in hydrogen fluoride (F) 570.3
  formed: C-F in CC1CCC=C1F 535.7, C-H in methanol (CO) 401.6